Effects of one substituent, computed (isolated molecules, 298.15 K, from a machine-learned potential, ±2 kJ/mol):

Addition of water to the C≡N bond with O

| substituent | molecule | product | reaction enthalpy (kJ/mol) |
| --- | --- | --- | --- |
| nitro | CC(C#N)C[N+](=O)[O-] | CC(C[N+](=O)[O-])C(N)=O | -86 |
| formyl | CC(C#N)CC=O | CC(CC=O)C(N)=O | -81 |
| bromo | CC(C#N)CBr | CC(CBr)C(N)=O | -79 |
| acetoxy | CC(=O)OCC(C)C#N | CC(=O)OCC(C)C(N)=O | -78 |
| chloromethyl | CC(C#N)CCCl | CC(CCCl)C(N)=O | -76 |
| aminomethyl | CC(C#N)CCN | CC(CCN)C(N)=O | -76 |
| carboxymethyl | CC(C#N)CCC(=O)O | CC(CCC(=O)O)C(N)=O | -76 |
| 2-oxopropyl | CC(=O)CCC(C)C#N | CC(=O)CCC(C)C(N)=O | -74 |
| allyl | C=CCCC(C)C#N | C=CCCC(C)C(N)=O | -72 |
| benzyl | CC(C#N)CCc1ccccc1 | CC(CCc1ccccc1)C(N)=O | -70 |
| ethyl | CCCC(C)C#N | CCCC(C)C(N)=O | -70 |
| H | CC(C)C#N | CC(C)C(N)=O | -70 |

Deprotonation enthalpy

| substituent | molecule | product | deprotonation enthalpy (kJ/mol) |
| --- | --- | --- | --- |
| nitro | CC(=O)OC(NC(=O)c1ccccc1)[N+](=O)[O-] | CC(=O)O[C-](NC(=O)c1ccccc1)[N+](=O)[O-] | 1451 |
| formyl | CC(=O)OC(C=O)NC(=O)c1ccccc1 | CC(=O)O[C-](C=O)NC(=O)c1ccccc1 | 1465 |
| acetyl | CC(=O)OC(NC(=O)c1ccccc1)C(C)=O | CC(=O)O[C-](NC(=O)c1ccccc1)C(C)=O | 1478 |
| carboxy | CC(=O)OC(NC(=O)c1ccccc1)C(=O)O | CC(=O)O[C-](NC(=O)c1ccccc1)C(=O)O | 1489 |
| methoxycarbonyl | COC(=O)C(NC(=O)c1ccccc1)OC(C)=O | COC(=O)[C-](NC(=O)c1ccccc1)OC(C)=O | 1491 |
| cyano | CC(=O)OC(C#N)NC(=O)c1ccccc1 | CC(=O)O[C-](C#N)NC(=O)c1ccccc1 | 1507 |
| methylsulfonyl | CC(=O)OC(NC(=O)c1ccccc1)S(C)(=O)=O | CC(=O)O[C-](NC(=O)c1ccccc1)S(C)(=O)=O | 1509 |
| carbamoyl | CC(=O)OC(NC(=O)c1ccccc1)C(N)=O | CC(=O)O[C-](NC(=O)c1ccccc1)C(N)=O | 1524 |

Proton affinity

| substituent | molecule | product | proton affinity (kJ/mol) |
| --- | --- | --- | --- |
| cyano | N#CCNC(=O)OCF | N#CCNC(=O)[OH+]CF | 685 |
| fluoro | O=C(NCF)OCF | O=C(NCF)[OH+]CF | 700 |
| bromo | O=C(NCBr)OCF | O=C(NCBr)[OH+]CF | 706 |
| chloro | O=C(NCCl)OCF | O=C(NCCl)[OH+]CF | 706 |
| hydroxy | O=C(NCO)OCF | O=C(NCO)[OH+]CF | 736 |
| mercapto | O=C(NCS)OCF | O=C(NCS)[OH+]CF | 736 |
| vinyl | C=CCNC(=O)OCF | C=CCNC(=O)[OH+]CF | 739 |
| phenyl | O=C(NCc1ccccc1)OCF | O=C(NCc1ccccc1)[OH+]CF | 757 |
| benzyl | O=C(NCCc1ccccc1)OCF | O=C(NCCc1ccccc1)[OH+]CF | 777 |